## Calculated proton affinities (gas phase, 298.15 K, machine-learned potential, ±0.5 kcal/mol)

### CC(=O)CC(=S)OCC=O

ion formed: atom | proton affinity (kcal/mol)
- CC(=[OH+])CC(=S)OCC=O: O | 209.9

### FCC1C=C1OC(F)(F)F

- FCC1C=C1[OH+]C(F)(F)F: O | 155.1

### O=[N+]([O-])c1ccc(C(CO)CO)cc1

- O=[N+]([O-])c1ccc(C(CO)C[OH2+])cc1: O | 199.4

### C=C(C1CO1)S(C)=O

- C=C(C1CO1)S(C)=[OH+]: O | 211.1

### CC(=O)c1ccc(C(F)(F)F)cc1

- CC(=[OH+])c1ccc(C(F)(F)F)cc1: O | 197.9

### C=CC(O)CC(=O)C[Si](C)(C)C

- C=CC(O)CC(=[OH+])C[Si](C)(C)C: O | 219.0

### CSC1CCN(C(F)(F)F)CC1

- CSC1CC[NH+](C(F)(F)F)CC1: N | 208.1
- C[SH+]C1CCN(C(F)(F)F)CC1: S | 199.7

### COC1CCC(SC)C1

- C[OH+]C1CCC(SC)C1: O | 211.5
- COC1CCC([SH+]C)C1: S | 209.0

### CSC(O)C=Cc1ccc(N)cc1

- CSC(O)C=Cc1ccc([NH3+])cc1: N | 211.9
- C[SH+]C(O)C=Cc1ccc(N)cc1: S | 208.7

### CON1CCC(C(F)(F)F)CC1

- CO[NH+]1CCC(C(F)(F)F)CC1: N | 215.8
- C[OH+]N1CCC(C(F)(F)F)CC1: O | 188.0

### CC(=O)Nc1c[nH]c([N+](=O)[O-])n1

- CC(=[OH+])Nc1c[nH]c([N+](=O)[O-])n1: O | 212.3
- CC(=O)Nc1c[nH]c([N+](=O)[O-])[nH+]1: N | 212.2

### CC(=O)C1C=CCOO1

- CC(=[OH+])C1C=CCOO1: O | 201.1
- CC(=O)C1C=CCO[OH+]1: O | 181.8